## Electron affinities of radicals (computed, gas phase, 298.15 K, from a machine-learned potential, ±0.5 kcal/mol)

radical	anion	electron affinity (kcal/mol)
CC(C)C1CCCC(C(C)C)[N]1	CC(C)C1CCCC(C(C)C)[N-]1	24.3
CC(C)(C)C1CCCC([NH])N1	CC(C)(C)C1CCCC([NH-])N1	25.3
CC(C)(C)C1CCCC(N)[N]1	CC(C)(C)C1CCCC(N)[N-]1	26.7
CC(C)(C)C1CCCC([S])N1	CC(C)(C)C1CCCC([S-])N1	51.7